Computed conformers of COc1cccc(CN)c1OC (isolated molecules, atoms numbered as in the SMILES, hydrogens last, machine-learned potential, ±0.1 kcal/mol)

{"conformer": "1", "shape": "C1-O2-C3-C4 -2°; C6-C7-C8-N9 109°; C7-C8-N9-H21 -57°; C7-C10-O11-C12 -110°", "delta_e_kcal_per_mol": 0.00}
{"conformer": "2", "shape": "C1-O2-C3-C4 -3°; C6-C7-C8-N9 -111°; C7-C8-N9-H21 -64°; C7-C10-O11-C12 -120°", "delta_e_kcal_per_mol": 0.90}
{"conformer": "3", "shape": "C1-O2-C3-C4 -1°; C6-C7-C8-N9 -99°; C7-C8-N9-H21 62°; C7-C10-O11-C12 -106°", "delta_e_kcal_per_mol": 1.05}
{"conformer": "4", "shape": "C1-O2-C3-C4 -110°; C6-C7-C8-N9 111°; C7-C8-N9-H21 -56°; C7-C10-O11-C12 -110°", "delta_e_kcal_per_mol": 1.26}
{"conformer": "5", "shape": "C1-O2-C3-C4 -2°; C6-C7-C8-N9 8°; C7-C8-N9-H21 -174°; C7-C10-O11-C12 -109°", "delta_e_kcal_per_mol": 1.63}